## Interaction energies (calculated, gas phase, molecules kept rigid in the shapes that they have in contact, zero with the same shapes far apart, ±0.1 kcal/mol)

### water (O) and bromine (BrBr), O···Br

distance (Å): interaction energy (kcal/mol)
2.38: -1.0
2.58: -3.4
2.78: -3.9
2.98: -3.7
3.18: -3.2
3.48: -2.3
3.78: -1.7
4.28: -0.9
4.78: -0.6
5.78: -0.2
6.78: -0.1
8.78: 0.0

### dimethyl disulfide (CSSC) and [SiH4], S···Si

3.21: -1.4
3.41: -2.3
3.61: -2.5
3.81: -2.4
4.01: -2.1
4.31: -1.6
4.61: -1.2
5.11: -0.7
5.61: -0.4
6.61: -0.2
7.61: -0.1
9.61: 0.0

### hydrogen sulfide (S) and naphthalene (c1ccc2ccccc2c1), S···C

3.31: -2.0
3.51: -3.5
3.71: -3.9
3.91: -3.7
4.11: -3.3
4.41: -2.6
4.71: -2.0
5.21: -1.2
5.71: -0.8
6.71: -0.3
7.71: -0.2
9.71: -0.1

### CO[SiH2]C1CC1 and fluoromethane (CF), Si···C

3.83: -1.7
4.03: -2.9
4.23: -3.2
4.43: -3.0
4.63: -2.7
4.93: -2.1
5.23: -1.6
5.73: -1.0
6.23: -0.7
7.23: -0.3
8.23: -0.2
10.23: -0.1

### CO/C=C/CO and ammonia (N), H···N

1.55: -2.3
1.75: -6.1
1.95: -6.9
2.15: -6.5
2.35: -5.6
2.65: -4.2
2.95: -3.1
3.45: -1.8
3.95: -1.1
4.95: -0.5
5.95: -0.2
7.95: -0.1

### COC(=O)C=S and c1cnc[nH]1, O···H

1.61: -4.0
1.81: -7.2
2.01: -7.9
2.21: -7.5
2.41: -6.8
2.71: -5.5
3.01: -4.4
3.51: -3.1
4.01: -2.1
5.01: -1.1
6.01: -0.6
8.01: -0.3